# Conformers (computed, gas phase, atoms numbered as in the SMILES, hydrogens last, from a machine-learned potential, ±0.1 kcal/mol)

## O=COB(O)[C@@H]1C[C@@H](/C=N\O)[C@H](S)[C@H]1CCC[C@@H]1CN1

conformer: shape | ΔE (kcal/mol)
- 1: O1-C2-O3-B4 152°; C2-O3-B4-O5 -13°; O3-B4-O5-H22 -31°; O3-B4-C6-C7 -121°; C7-C8-C9-N10 -68°; hydrogen bond O5-H···N20 1.83 Å | 0.00
- 2: O1-C2-O3-B4 180°; C2-O3-B4-O5 1°; O3-B4-O5-H22 -180°; O3-B4-C6-C7 64°; C7-C8-C9-N10 -74° | 5.32
- 3: O1-C2-O3-B4 178°; C2-O3-B4-O5 0°; O3-B4-O5-H22 -179°; O3-B4-C6-C7 176°; C7-C8-C9-N10 -172° | 5.99
- 4: O1-C2-O3-B4 -180°; C2-O3-B4-O5 -1°; O3-B4-O5-H22 179°; O3-B4-C6-C7 -71°; C7-C8-C9-N10 -173° | 6.17
- 5: O1-C2-O3-B4 -177°; C2-O3-B4-O5 2°; O3-B4-O5-H22 -179°; O3-B4-C6-C7 75°; C7-C8-C9-N10 -104° | 6.39

## O=COB(O)[C@@H]1C[C@H](/C=N/O)[C@@H](S)[C@H]1CCC[C@H]1CN1

- 1: O1-C2-O3-B4 0°; C2-O3-B4-O5 0°; O3-B4-O5-H22 0°; O3-B4-C6-C7 -152°; C7-C8-C9-N10 134°; hydrogen bond O5-H···O1 1.90 Å | 0.00
- 2: O1-C2-O3-B4 0°; C2-O3-B4-O5 -1°; O3-B4-O5-H22 1°; O3-B4-C6-C7 -76°; C7-C8-C9-N10 126°; hydrogen bond O5-H···O1 1.89 Å | 0.75
- 3: O1-C2-O3-B4 0°; C2-O3-B4-O5 -1°; O3-B4-O5-H22 1°; O3-B4-C6-C7 57°; C7-C8-C9-N10 -110°; hydrogen bond O5-H···O1 1.90 Å | 2.10
- 4: O1-C2-O3-B4 20°; C2-O3-B4-O5 -165°; O3-B4-O5-H22 4°; O3-B4-C6-C7 -93°; C7-C8-C9-N10 123° | 4.05
- 5: O1-C2-O3-B4 1°; C2-O3-B4-O5 179°; O3-B4-O5-H22 0°; O3-B4-C6-C7 -71°; C7-C8-C9-N10 128° | 4.67

## O=COB(O)C1CCCC1

- 1: O1-C2-O3-B4 -179°; C2-O3-B4-O5 1°; O3-B4-O5-H12 180°; O3-B4-C6-C7 -64° | 0.00
- 2: O1-C2-O3-B4 -180°; C2-O3-B4-O5 0°; O3-B4-O5-H12 -179°; O3-B4-C6-C7 -69° | 0.16
- 3: O1-C2-O3-B4 -16°; C2-O3-B4-O5 167°; O3-B4-O5-H12 176°; O3-B4-C6-C7 92° | 0.18
- 4: O1-C2-O3-B4 -166°; C2-O3-B4-O5 20°; O3-B4-O5-H12 5°; O3-B4-C6-C7 53° | 3.79

## O=COB(O)[C@@H]1CCN[C@@H](/C=C/NO)C1

- 1: O1-C2-O3-B4 0°; C2-O3-B4-O5 0°; O3-B4-O5-H17 0°; O3-B4-C6-C7 -176°; N9-C10-C11-C12 141°; B4 on C6 equatorial; C11 on C10 axial; hydrogen bond O5-H···O1 1.90 Å | 0.00
- 2: O1-C2-O3-B4 0°; C2-O3-B4-O5 -1°; O3-B4-O5-H17 0°; O3-B4-C6-C7 53°; N9-C10-C11-C12 -17°; B4 on C6 equatorial; C11 on C10 axial; hydrogen bond O5-H···O1 1.90 Å | 0.76
- 3: O1-C2-O3-B4 0°; C2-O3-B4-O5 0°; O3-B4-O5-H17 0°; O3-B4-C6-C7 -176°; N9-C10-C11-C12 -152°; B4 on C6 equatorial; C11 on C10 axial; hydrogen bond O5-H···O1 1.90 Å | 2.05
- 4: O1-C2-O3-B4 -180°; C2-O3-B4-O5 0°; O3-B4-O5-H17 -180°; O3-B4-C6-C7 -173°; N9-C10-C11-C12 139°; B4 on C6 equatorial; C11 on C10 axial | 3.04
- 5: O1-C2-O3-B4 179°; C2-O3-B4-O5 -1°; O3-B4-O5-H17 180°; O3-B4-C6-C7 -51°; N9-C10-C11-C12 -120° | 8.44

## O=COB(O)[C@@H]1CCN[C@@H](/C=C\NO)C1

- 1: O1-C2-O3-B4 1°; C2-O3-B4-O5 -1°; O3-B4-O5-H17 1°; O3-B4-C6-C7 165°; N9-C10-C11-C12 -91°; B4 on C6 axial; C11 on C10 equatorial; hydrogen bond O5-H···O1 1.89 Å | 0.00
- 2: O1-C2-O3-B4 -175°; C2-O3-B4-O5 -176°; O3-B4-O5-H17 0°; O3-B4-C6-C7 -166°; N9-C10-C11-C12 -40°; B4 on C6 equatorial; C11 on C10 axial; hydrogen bond N13-H···N9 2.08 Å | 2.84
- 3: O1-C2-O3-B4 1°; C2-O3-B4-O5 0°; O3-B4-O5-H17 0°; O3-B4-C6-C7 77°; N9-C10-C11-C12 -178°; B4 on C6 equatorial; C11 on C10 axial; hydrogen bond O5-H···O1 1.90 Å | 3.34
- 4: O1-C2-O3-B4 179°; C2-O3-B4-O5 0°; O3-B4-O5-H17 -179°; O3-B4-C6-C7 180°; N9-C10-C11-C12 -161°; B4 on C6 equatorial; C11 on C10 axial | 5.79
- 5: O1-C2-O3-B4 176°; C2-O3-B4-O5 -3°; O3-B4-O5-H17 179°; O3-B4-C6-C7 -15°; N9-C10-C11-C12 177°; B4 on C6 equatorial; C11 on C10 axial | 6.00

## O=COB(O)[C@@H]1CCN[C@H](/C=C/NO)C1

- 1: O1-C2-O3-B4 -180°; C2-O3-B4-O5 1°; O3-B4-O5-H17 -180°; O3-B4-C6-C7 -175°; N9-C10-C11-C12 117°; B4 on C6 equatorial; C11 on C10 equatorial | 0.00
- 2: O1-C2-O3-B4 180°; C2-O3-B4-O5 0°; O3-B4-O5-H17 -179°; O3-B4-C6-C7 -176°; N9-C10-C11-C12 124°; B4 on C6 equatorial; C11 on C10 equatorial | 0.53
- 3: O1-C2-O3-B4 -180°; C2-O3-B4-O5 -1°; O3-B4-O5-H17 -180°; O3-B4-C6-C7 49°; N9-C10-C11-C12 119°; B4 on C6 equatorial; C11 on C10 equatorial | 1.03
- 4: O1-C2-O3-B4 178°; C2-O3-B4-O5 -2°; O3-B4-O5-H17 -179°; O3-B4-C6-C7 41°; N9-C10-C11-C12 -20°; B4 on C6 equatorial; C11 on C10 equatorial | 1.33
- 5: O1-C2-O3-B4 17°; C2-O3-B4-O5 -169°; O3-B4-O5-H17 3°; O3-B4-C6-C7 -92°; N9-C10-C11-C12 14°; B4 on C6 equatorial; C11 on C10 equatorial | 1.81